# Effects of one substituent (computed, isolated molecules, 298.15 K, machine-learned potential, ±2 kJ/mol)

## Deprotonation enthalpy

substituent: molecule | product | deprotonation enthalpy (kJ/mol)
carboxymethyl: N#CCSC(=O)CCC(=O)O | N#C[CH-]SC(=O)CCC(=O)O | 1437
H: CC(=O)SCC#N | CC(=O)S[CH-]C#N | 1474
fluoromethyl: N#CCSC(=O)CCF | N#C[CH-]SC(=O)CCF | 1458
trimethylsilyl: C[Si](C)(C)CC(=O)SCC#N | C[Si](C)(C)CC(=O)S[CH-]C#N | 1475
fluoro: N#CCSC(=O)CF | N#C[CH-]SC(=O)CF | 1463
2-thienyl: N#CCSC(=O)Cc1cccs1 | N#C[CH-]SC(=O)Cc1cccs1 | 1462

formyl: CCc1cccc2cc(C=O)[nH]c12 | CCc1cccc2cc(C=O)[n-]c12 | 1421
aminomethyl: CCc1cccc2cc(CN)[nH]c12 | CCc1cccc2cc(CN)[n-]c12 | 1449
amino: CCc1cccc2cc(N)[nH]c12 | CCc1cccc2cc(N)[n-]c12 | 1447
carbamoyl: CCc1cccc2cc(C(N)=O)[nH]c12 | CCc1cccc2cc(C(N)=O)[n-]c12 | 1416
fluoro: CCc1cccc2cc(F)[nH]c12 | CCc1cccc2cc(F)[n-]c12 | 1413
acetyl: CCc1cccc2cc(C(C)=O)[nH]c12 | CCc1cccc2cc(C(C)=O)[n-]c12 | 1427
H: CCc1cccc2cc[nH]c12 | CCc1cccc2cc[n-]c12 | 1458
methylsulfonyl: CCc1cccc2cc(S(C)(=O)=O)[nH]c12 | CCc1cccc2cc(S(C)(=O)=O)[n-]c12 | 1391

## Oxime formation with NO

substituent: molecule | product | reaction enthalpy (kJ/mol)
fluoromethyl: O=C(CO)C(O)CF | OCC(=NO)C(O)CF + O | -39
methoxy: COC(O)C(=O)CO | COC(O)C(CO)=NO + O | -36
carboxy: O=C(O)C(O)C(=O)CO | O=C(O)C(O)C(CO)=NO + O | -24
2-thienyl: O=C(CO)C(O)c1cccs1 | OCC(=NO)C(O)c1cccs1 + O | -32
dihydroxyboryl: O=C(CO)C(O)B(O)O | OCC(=NO)C(O)B(O)O + O | -19
4-fluorophenyl: O=C(CO)C(O)c1ccc(F)cc1 | OCC(=NO)C(O)c1ccc(F)cc1 + O | -33
cyano: N#CC(O)C(=O)CO | N#CC(O)C(CO)=NO + O | -43
phenoxy: O=C(CO)C(O)Oc1ccccc1 | OCC(=NO)C(O)Oc1ccccc1 + O | -39